**Proton affinities, calculated (isolated molecules, 298.15 K, from a machine-learned potential, ±0.4 kcal/mol)**

C1CC(C2CC2)N1:

{"ion_formed": "C1CC(C2CC2)[NH2+]1", "atom": "N", "proton_affinity_kcal_per_mol": 229.5}

C1CNC1:

{"ion_formed": "C1C[NH2+]C1", "atom": "N", "proton_affinity_kcal_per_mol": 224.7}